Calculated electron affinities of radicals (isolated molecules, 298.15 K, from a machine-learned potential, ±1.9 kJ/mol):

radical	anion	electron affinity (kJ/mol)
CN[CH]C(C)=O	CN[CH-]C(C)=O	102
C[N]CC(C)=O	C[N-]CC(C)=O	112
C=CCC[CH]C(=O)O	C=CCC[CH-]C(=O)O	172
[CH2]C(=O)CNC	[CH2-]C(=O)CNC	195
[CH2]C(=O)CC=O	[CH2-]C(=O)CC=O	222
O=C([CH]O)C=C[N+](=O)[O-]	O=C(C=C[N+](=O)[O-])[CH-]O	257
CC(O)(O)[S]	CC(O)(O)[S-]	266
CC(=O)[CH]C=O	CC(=O)[CH-]C=O	276
C=CCC1=CC=N[N]1	C=CCc1ccn[n-]1	283
[O]CC(=O)C=C[N+](=O)[O-]	O=C(C=C[N+](=O)[O-])C[O-]	300
CSCC(=N)B([O])O	CSCC(=N)B([O-])O	321
C=CCCCC([O])=O	C=CCCCC(=O)[O-]	331
[NH]S(=O)(=O)c1conn1	[NH-]S(=O)(=O)c1conn1	375